**Bond lengths and angles of C=C(/C=C/c1ccc(F)cc1)S(C)(=O)=O, computed (gas phase, atoms numbered as in the SMILES, hydrogens last)**

{"bond": "C1=C2", "length_angstrom": 1.340}
{"bond": "C2-C3", "length_angstrom": 1.459}
{"bond": "C3=C4", "length_angstrom": 1.344}
{"bond": "C4-C5", "length_angstrom": 1.464}
{"bond": "C5:C6", "length_angstrom": 1.400}
{"bond": "C6:C7", "length_angstrom": 1.386}
{"bond": "C7:C8", "length_angstrom": 1.385}
{"bond": "C8-F9", "length_angstrom": 1.342}
{"bond": "C8:C10", "length_angstrom": 1.381}
{"bond": "C10:C11", "length_angstrom": 1.389}
{"bond": "C2-S12", "length_angstrom": 1.780}
{"bond": "S12-C13", "length_angstrom": 1.766}
{"bond": "S12=O14", "length_angstrom": 1.435}
{"bond": "S12=O15", "length_angstrom": 1.432}
{"bond": "C11:C5", "length_angstrom": 1.398}

{"angle": "C1-C2-C3", "value_degrees": 123.1}
{"angle": "C1-C2-S12", "value_degrees": 116.1}
{"angle": "C3-C2-S12", "value_degrees": 120.8}
{"angle": "C2-C3-C4", "value_degrees": 127.0}
{"angle": "C3-C4-C5", "value_degrees": 125.3}
{"angle": "C4-C5-C6", "value_degrees": 123.3}
{"angle": "C4-C5-C11", "value_degrees": 118.4}
{"angle": "C6-C5-C11", "value_degrees": 118.3}
{"angle": "C5-C6-C7", "value_degrees": 121.1}
{"angle": "C6-C7-C8", "value_degrees": 118.7}
{"angle": "C7-C8-F9", "value_degrees": 118.8}
{"angle": "C7-C8-C10", "value_degrees": 122.2}
{"angle": "F9-C8-C10", "value_degrees": 119.0}
{"angle": "C8-C10-C11", "value_degrees": 118.3}